**Enthalpies of isomers, computed (gas phase, 298.15 K)**

C7H8N2O3 (±2 kJ/mol):

isomer: ΔH relative to the lowest isomer listed (kJ/mol)
- COC(=O)c1c[nH]c(C(C)=O)n1: 0
- COc1ccnc(OC(C)=O)n1: 25
- CC(=O)Nc1nc(C(C)=O)co1: 25
- COC(=O)c1cnc(OC)nc1: 49
- COC(=O)c1ccc(CO)nn1: 151
- NCc1ccc(O[N+](=O)[O-])cc1: 428

C7H7NO5 (±1 kJ/mol):

- O=C(O)[C@@H]1C(=O)NC(=O)[C@H]1[C@@H]1CO1: 0
- O=C(O)[C@@H]1C(=O)NC(=O)[C@H]1[C@H]1CO1: 4
- O=C(O)[C@@H]1C(=O)NC(=O)[C@@H]1[C@@H]1CO1: 13
- O=C(O)[C@@H]1C(=O)NC(=O)[C@@H]1[C@H]1CO1: 19

C8H15NO (±0.8 kJ/mol):

- COC/C=C(\CN)C1CC1: 0
- COC/C=C(/CN)C1CC1: 1

C11H11NO4 (±3 kJ/mol):

- CC(=O)OC(O)(O)Cc1ccc(C#N)cc1: 0
- COC(=O)CC(O)(O)c1ccc(C#N)cc1: 42
- N#C[C@@](O)(COc1ccccc1)CC(=O)O: 90
- COc1ccc(C[C@@](O)(C#N)C(=O)O)cc1: 107
- C=C(CO/C=C/[N+](=O)[O-])Oc1ccccc1: 519

C15H25F3N2O2 (±1.3 kJ/mol):

- C=C[C@@H]1CN[C@@H]2CNC[C@H]([C@@](C)(COC)COC(F)(F)F)[C@@H]12: 0
- C=C[C@@H]1CN[C@@H]2CNC[C@@H]([C@](C)(COC)COC(F)(F)F)[C@H]12: 12
- C=C[C@@H]1CN[C@@H]2CNC[C@H]([C@@](C)(COC)COC(F)(F)F)[C@H]12: 15
- C=C[C@@H]1CN[C@@H]2CNC[C@@H]([C@@](C)(COC)COC(F)(F)F)[C@@H]12: 22

C6H9NO2 (±0.8 kJ/mol):

- C=C/C=C/OCC(N)=O: 0
- C=C/C=C\OCC(N)=O: 4

C3H8OSi (±0.6 kJ/mol):

- O/C=C\C[SiH3]: 0
- O/C=C/C[SiH3]: 3

C16H19F2N3O (±4 kJ/mol):

- CN(C)c1cc(C(F)F)cc([C@@H](N)OCc2ccccn2)c1: 0
- O[C@@H](c1cccc(Cc2nn[nH]c2C(F)F)c1)C1CCCC1: 11